Calculated bond strengths (gas phase, 298.15 K, machine-learned potential, ±1.9 kJ/mol)

**C#Cc1cc(Cl)no1**

| bond | radicals formed | bond dissociation enthalpy (kJ/mol) |
| --- | --- | --- |
| C-Cl | C#Cc1c[c]no1 + [Cl] | 409 |
| C-H | C#Cc1[c]c(Cl)no1 + [H] | 515 |
| C-H | [C]#Cc1cc(Cl)no1 + [H] | 554 |
| C-C | [C]#C + Clc1c[c]on1 | 602 |

**C#Cc1cc(F)no1**

| bond | radicals formed | bond dissociation enthalpy (kJ/mol) |
| --- | --- | --- |
| C-H | C#Cc1[c]c(F)no1 + [H] | 516 |
| C-F | C#Cc1c[c]no1 + [F] | 532 |
| C-H | [C]#Cc1cc(F)no1 + [H] | 554 |
| C-C | [C]#C + Fc1c[c]on1 | 603 |